Geometry (calculated, gas phase, Å, at the energy minimum)

**C=C(/C=C\C(C)C)[N+](=O)[O-], C7H11NO2**

21
C=C(/C=C\C(C)C)[N+](=O)[O-] C7H11NO2
H 2.046 0.566 0.514
H 1.993 -1.671 -0.214
C -0.430 1.427 1.733
H 0.420 1.862 2.262
H -1.253 2.140 1.778
H -2.132 -2.474 -0.379
N 0.040 -2.738 -1.749
H -0.923 0.696 -0.222
C 1.082 0.159 0.222
C -0.135 -1.864 -0.561
O 1.139 -2.721 -2.283
H 0.568 2.231 -1.487
H -0.489 3.139 -0.401
H -0.725 0.525 2.267
O -0.906 -3.413 -2.122
C 1.063 -1.123 -0.165
C -0.057 1.130 0.280
H 1.200 2.874 0.030
H -1.495 -1.291 0.915
C -1.332 -1.875 0.023
C 0.328 2.419 -0.442

Rotational constants (GHz): 2.724, 0.676, 0.617

**C[C@](N)(O)c1ccc(Cl)cc1, C8H10ClNO**

21
C[C@](N)(O)c1ccc(Cl)cc1 C8H10ClNO
H -0.983 2.397 -0.117
C 1.205 1.035 1.751
H 1.887 2.611 -0.220
N 1.501 1.732 -0.538
C -1.987 -1.549 -0.147
H -1.970 0.311 0.916
O -0.491 2.242 0.694
H 1.967 0.267 1.648
H 0.597 -2.771 -1.968
Cl -1.967 -3.889 -1.494
H -2.992 -1.813 0.145
H 1.619 -0.646 -1.193
C 0.608 -0.897 -0.906
H 1.080 1.885 -1.446
C -1.409 -0.359 0.280
H 1.668 1.962 2.089
C 0.042 -2.090 -1.340
C 0.520 1.269 0.415
C -1.254 -2.404 -0.957
C -0.112 -0.016 -0.100
H 0.472 0.722 2.490

Rotational constants (GHz): 2.686, 0.463, 0.429

**CS(=O)(=O)/C=C\c1cccc(OC(F)(F)F)c1, C10H9F3O3S**

26
CS(=O)(=O)/C=C\c1cccc(OC(F)(F)F)c1 C10H9F3O3S
H 0.968 2.986 -0.886
C 2.239 -2.132 2.563
C 0.370 -1.860 1.201
O -1.586 1.642 -2.875
H -0.159 -2.455 -2.069
H 1.067 2.555 -2.617
F 3.042 -2.543 1.581
H -2.434 3.069 0.014
H 0.993 -3.445 -0.092
C -0.894 -0.757 -0.992
H 0.798 1.272 -1.404
C -1.844 2.227 -0.321
C -1.703 1.148 0.459
C 0.451 -2.514 -0.017
C -0.194 -1.952 -1.113
H -0.386 -0.213 2.325
F 2.430 -0.819 2.698
O 0.947 -2.442 2.335
S -1.117 2.576 -1.892
C -0.334 -0.680 1.352
H -2.191 1.213 1.426
H -1.401 -0.337 -1.848
F 2.603 -2.728 3.681
O -1.320 3.980 -2.093
C -0.959 -0.103 0.242
C 0.612 2.312 -1.659

Rotational constants (GHz): 1.028, 0.184, 0.177